# Isomers of C5H10BrNS, calculated (isolated molecules, 298.15 K, ±0.18 kcal/mol)

isomer: enthalpy above the lowest of these (kcal/mol)
CS/C=C/N(C)CBr: 0.0
CS/C=C\N(C)CBr: 2.6